Calculated geometry (gas phase, Å, at the energy minimum):

33
C17H15F
H -4.1666 -1.6060 0.3128
C 2.2815 -0.8173 -1.9681
H -2.1997 2.4419 2.9801
H 4.2202 -0.5164 -2.8312
C 0.7199 0.2475 1.7235
H 1.9129 1.3230 3.1680
H -3.2933 -0.6271 -0.9585
C -1.9416 -1.8272 0.3291
C -1.3953 1.8204 2.6162
H 0.2208 1.6402 -0.8895
C 0.0362 -1.0940 -0.9688
H 2.3236 -1.8946 -2.0667
C 3.2978 1.3431 -2.2806
H -2.0934 -2.6564 -1.7310
H -2.9058 -3.6578 -0.4505
H -2.5873 0.7395 1.2060
C -1.5988 0.8664 1.6245
C 2.1653 1.9423 -1.7364
C -0.1255 1.9642 3.1418
H -2.0041 -2.2215 1.3358
F 0.0801 2.8815 4.1027
C -2.5299 -2.6904 -0.7455
C 1.1491 -0.2298 -1.3960
H 2.1088 3.0190 -1.6578
H -0.1395 -1.9545 -1.6040
C 3.3507 -0.0411 -2.3989
C -0.5447 0.0811 1.1518
C -3.2785 -1.4723 -0.2860
C -0.7677 -0.9416 0.0992
C 1.1004 1.1652 -1.3005
H 4.1247 1.9504 -2.6199
H 1.5399 -0.3669 1.3792
C 0.9398 1.1889 2.7196
SMILES: Fc1ccc(/C(=C\c2ccccc2)C2CC2)cc1

20
C6H11NO2
H 1.6651 -2.1452 0.1279
H -0.9015 0.3738 3.2684
H -0.7597 1.6133 -2.6544
H -0.5389 -0.1097 -2.3567
C -0.1954 0.8840 -2.0752
H 1.4196 0.1530 0.0413
C -0.4183 1.1055 -0.5787
C 1.2166 1.0021 -2.4433
O 0.2845 0.3757 1.6414
H -1.5795 -0.5124 1.8867
O -0.1495 -1.1622 -0.0559
N 2.3402 1.0959 -2.6990
C -1.0236 0.3751 2.1902
H 0.6361 -2.1797 1.5764
H 0.1924 -3.1430 0.1476
H -0.1076 2.1093 -0.2914
H -1.5812 1.2673 1.9005
C 0.6354 -2.2119 0.4870
C 0.3493 0.1060 0.2662
H -1.4839 1.0031 -0.3788
SMILES: COC(CCC#N)OC

24
C7H14N2O
C -0.7012 1.2338 0.6219
H -1.8190 0.1409 -1.6269
H -1.8840 2.1850 -0.7493
C 2.1573 -1.4365 -1.6599
H -2.3554 -1.4503 -0.8505
N -0.8996 2.1194 -0.5251
H -0.5893 3.0535 -0.2894
C -1.8790 -0.4850 -0.7487
C 1.7948 -0.8532 -0.3171
H 3.0879 -1.9882 -1.5605
H 1.3776 -2.1397 -1.9483
O 1.8456 -1.5152 0.7063
H 1.2511 2.0560 0.9888
H -0.4005 -1.3238 1.8905
C -1.3732 -0.1017 0.4258
C -1.4070 -0.9887 1.6356
H 1.0308 0.4458 1.6783
H -1.8136 -0.4587 2.4987
N 1.4276 0.4582 -0.3335
H -1.0969 1.6611 1.5535
H 2.2603 -0.6810 -2.4356
C 0.8108 1.0715 0.8176
H -2.0196 -1.8683 1.4514
H 1.1946 0.8652 -1.2236
SMILES: C=C(C)[C@H](N)CNC(C)=O

24
C9H9NO5
O -0.2707 -2.5520 0.5833
C -1.4413 0.5704 -0.2062
H -0.0650 2.1071 1.4517
C 1.0467 -0.3073 1.8521
H 1.0760 2.7214 0.2607
O 1.3005 -2.5559 2.2494
C -2.1529 -0.0636 -1.2195
H -2.2032 -0.5820 -3.3020
H -3.0962 -0.5408 -0.9945
C 1.6656 0.8711 1.1556
O -0.3221 -4.0318 2.1898
C -1.6511 -0.0885 -2.5150
C -0.4348 0.5262 -2.7948
N 0.0837 -3.0983 1.5750
O 0.1059 -0.3174 2.5798
H 2.3113 0.5208 0.3523
H 2.2920 1.3739 1.8951
C 0.2741 1.1575 -1.7803
H -0.0408 0.5156 -3.8013
H -1.8288 0.5798 0.8040
C -0.2200 1.1857 -0.4755
C 0.5857 1.8196 0.6271
O 1.7662 -1.4492 1.5164
H 1.2192 1.6378 -2.0034
SMILES: O=C(CCc1ccccc1)OO[N+](=O)[O-]

23
C6H13NO2S
C 1.2426 -1.8970 0.8328
C -1.2812 -1.6182 0.9303
H 1.0956 1.8762 0.8739
C -1.3191 -0.5651 -0.1229
H 2.2532 2.8287 -0.1100
C -0.1113 -2.5827 0.7106
H -1.4476 -0.9046 -1.1577
H -2.2205 -2.1756 0.8983
H -1.6461 2.5072 -0.7416
H 2.0530 -2.6137 0.7111
O 0.4981 3.0070 -2.3901
H -0.1903 -3.3903 1.4390
H -0.2050 -3.0436 -0.2755
C -1.1495 1.5679 -0.9768
S 0.5444 1.9681 -1.4033
H -1.5522 1.1566 -1.9092
O 1.2197 0.7339 -1.6871
H 0.6767 3.5397 0.3417
C 1.2048 2.6237 0.0935
N -1.1761 0.6696 0.1489
H 1.3499 -1.4322 1.8140
H 1.3647 -1.1215 0.0769
H -1.2038 -1.1339 1.9034
SMILES: CCC/C=N/CS(C)(=O)=O

23
C9H9NO4
H -4.3196 0.0439 2.5069
O -1.6186 1.3306 2.3166
O -1.8303 -0.5676 -0.1411
H -0.2103 -2.0203 1.9667
H 3.1827 -1.2731 -1.4908
O 1.6737 1.1244 -3.1266
H 4.6140 -0.2229 -3.5880
C -3.6168 0.3798 3.2679
C 2.8445 1.0276 -3.7922
H -3.8688 1.3882 3.5756
C 1.7112 0.1909 -2.1306
N 0.4789 -0.7191 -0.3186
C 2.8954 -0.4876 -2.1662
C -2.2458 0.3675 2.6707
H -3.6751 -0.3084 4.1065
C -0.7512 -0.7146 0.3748
H 0.1925 -0.3154 2.2445
C -0.5586 -0.9970 1.8477
H -0.2723 0.7957 -1.5194
O -1.7786 -0.8970 2.5562
C 0.5475 0.1134 -1.2903
H 2.9727 1.7017 -4.6187
C 3.6329 0.0592 -3.2514
SMILES: CC(=O)OCC(=O)/N=C/c1ccco1